Geometry and vibrations of C#Cc1ccc(OCC)c(CCO)c1, C12H14O2 (computed, gas phase, Å, at the energy minimum)

Harmonic vibrations (cm^-1): 35, 47, 92, 110, 113, 133, 136, 187, 236, 262, 273, 318, 325, 380, 424, 442, 454, 488, 510, 540, 583, 611, 635, 663, 704, 755, 778, 821, 848, 864, 913, 921, 943, 958, 988, 1070, 1083, 1118, 1141, 1157, 1180, 1190, 1213, 1248, 1264, 1282, 1311, 1316, 1327, 1367, 1377, 1405, 1436, 1446, 1468, 1480, 1497, 1509, 1525, 1530, 1543, 1624, 1654, 2165, 3009, 3025, 3045, 3053, 3072, 3073, 3098, 3135, 3140, 3184, 3203, 3226, 3464, 3779
Zero-point energy: 145.7 kcal/mol
Entropy at 298.15 K (vibrations below 60 cm^-1 counted as 60): 494.0 J/(mol K)
Rotational constants (GHz): 1.131, 0.425, 0.325

28
C#Cc1ccc(OCC)c(CCO)c1
H -0.946 -0.254 2.100
C -0.318 -0.049 -0.415
C 4.023 2.128 -2.832
H -2.890 0.659 -0.256
C -2.679 -0.412 -0.234
H -1.464 0.920 -1.959
H 0.500 1.909 -3.052
C 0.905 -0.419 2.658
H 3.041 0.094 -0.135
C -0.483 0.736 -1.551
H 1.443 0.534 2.649
C 1.905 1.077 -1.664
H -3.530 -0.750 1.708
C 0.959 -0.296 0.114
O -1.358 -0.624 0.259
C 0.627 1.297 -2.171
C 3.053 1.648 -2.298
O -0.467 -0.198 2.932
C 2.048 0.276 -0.524
H 0.519 -2.032 1.301
H 1.302 -1.019 3.478
H 4.876 2.549 -3.303
H -3.402 -2.201 0.707
H -4.648 -0.994 0.362
C -3.621 -1.135 0.694
H 2.194 -1.494 1.345
H -2.749 -0.801 -1.253
C 1.159 -1.149 1.341